## Computed conformers (gas phase, atoms numbered as in the SMILES, hydrogens last, machine-learned potential, ±0.4 kJ/mol)

### COC(=O)[C@@H]1CC[C@H]([P@](C)CCCn2cnnn2)C1

conformer: shape | energy above the lowest (kJ/mol)
1: C1-O2-C3-O4 2°; O2-C3-C5-C6 -138°; C7-C8-P9-C10 67°; C8-P9-C11-C12 -67°; P9-C11-C12-C13 -60° | 0.00
2: C1-O2-C3-O4 0°; O2-C3-C5-C6 -117°; C7-C8-P9-C10 -65°; C8-P9-C11-C12 -68°; P9-C11-C12-C13 -57° | 3.13
3: C1-O2-C3-O4 -1°; O2-C3-C5-C6 -85°; C7-C8-P9-C10 167°; C8-P9-C11-C12 57°; P9-C11-C12-C13 -168° | 6.15
4: C1-O2-C3-O4 -1°; O2-C3-C5-C6 -81°; C7-C8-P9-C10 177°; C8-P9-C11-C12 -179°; P9-C11-C12-C13 -177° | 7.56
5: C1-O2-C3-O4 1°; O2-C3-C5-C6 -169°; C7-C8-P9-C10 171°; C8-P9-C11-C12 -94°; P9-C11-C12-C13 179° | 8.00

### COC(=O)[C@@H]1CC[C@@H](S(=O)(=O)[C@@H]2CCSCS2)C[C@]1(F)S(N)(=O)=O

1: C1-O2-C3-O4 -1°; O2-C3-C5-C6 -54°; C7-C8-S9-O10 90°; C8-S9-C12-C13 -159°; C18-C19-S21-N22 142°; C3 on C5 equatorial; S9 on C8 equatorial; F20 on C19 equatorial; S21 on C19 axial; S9 on C12 equatorial; hydrogen bond N22-H···O4 1.97 Å | 0.00
2: C1-O2-C3-O4 -1°; O2-C3-C5-C6 -57°; C7-C8-S9-O10 12°; C8-S9-C12-C13 -176°; C18-C19-S21-N22 141°; C3 on C5 equatorial; S9 on C8 equatorial; F20 on C19 equatorial; S21 on C19 axial; S9 on C12 equatorial; hydrogen bond N22-H···O4 1.97 Å | 10.31
3: C1-O2-C3-O4 6°; O2-C3-C5-C6 -147°; C7-C8-S9-O10 -49°; C8-S9-C12-C13 -167°; C18-C19-S21-N22 -83°; C3 on C5 equatorial; S9 on C8 equatorial; F20 on C19 equatorial; S21 on C19 axial; S9 on C12 equatorial; hydrogen bond N22-H···O4 2.23 Å | 14.48
4: C1-O2-C3-O4 -7°; O2-C3-C5-C6 54°; C7-C8-S9-O10 65°; C8-S9-C12-C13 -179°; C18-C19-S21-N22 -175° | 26.68
5: C1-O2-C3-O4 8°; O2-C3-C5-C6 -148°; C7-C8-S9-O10 -70°; C8-S9-C12-C13 -174°; C18-C19-S21-N22 -81°; C3 on C5 equatorial; S9 on C8 equatorial; F20 on C19 equatorial; S21 on C19 axial; S9 on C12 equatorial; hydrogen bond N22-H···O4 2.23 Å | 30.12

### COC(=O)[C@@H]1CC[C@@H](S(=O)(=O)[C@H]2CCSCS2)C[C@@]1(F)S(N)(=O)=O

1: C1-O2-C3-O4 -1°; O2-C3-C5-C6 20°; C7-C8-S9-O10 174°; C8-S9-C12-C13 169°; C18-C19-S21-N22 -162°; hydrogen bond N22-H···O4 1.98 Å | 0.00
2: C1-O2-C3-O4 8°; O2-C3-C5-C6 -128°; C7-C8-S9-O10 -160°; C8-S9-C12-C13 170°; C18-C19-S21-N22 -60°; C3 on C5 equatorial; S9 on C8 equatorial; F20 on C19 axial; S21 on C19 equatorial; S9 on C12 axial | 3.70
3: C1-O2-C3-O4 -7°; O2-C3-C5-C6 46°; C7-C8-S9-O10 55°; C8-S9-C12-C13 -177°; C18-C19-S21-N22 79°; C3 on C5 equatorial; S9 on C8 equatorial; F20 on C19 axial; S21 on C19 equatorial; S9 on C12 equatorial; hydrogen bond N22-H···O4 2.27 Å | 5.24
4: C1-O2-C3-O4 8°; O2-C3-C5-C6 -129°; C7-C8-S9-O10 54°; C8-S9-C12-C13 -178°; C18-C19-S21-N22 -61°; C3 on C5 equatorial; S9 on C8 equatorial; F20 on C19 axial; S21 on C19 equatorial; S9 on C12 equatorial | 6.35
5: C1-O2-C3-O4 8°; O2-C3-C5-C6 -141°; C7-C8-S9-O10 52°; C8-S9-C12-C13 179°; C18-C19-S21-N22 75° | 9.36

### COC(=O)[C@@H]1CC[C@@H](S(=O)(=O)NC2CCCCC2)[C@@H]1CO

1: C1-O2-C3-O4 7°; O2-C3-C5-C6 -155°; C7-C8-S9-O10 178°; C8-S9-N12-C13 -88°; S9-N12-C13-C14 151°; N12 on C13 equatorial | 0.00
2: C1-O2-C3-O4 -1°; O2-C3-C5-C6 38°; C7-C8-S9-O10 -175°; C8-S9-N12-C13 107°; S9-N12-C13-C14 -153°; N12 on C13 equatorial | 0.56
3: C1-O2-C3-O4 -1°; O2-C3-C5-C6 -92°; C7-C8-S9-O10 70°; C8-S9-N12-C13 91°; S9-N12-C13-C14 -69°; N12 on C13 equatorial; hydrogen bond N12-H···O21 2.08 Å | 2.23
4: C1-O2-C3-O4 1°; O2-C3-C5-C6 -165°; C7-C8-S9-O10 -52°; C8-S9-N12-C13 114°; S9-N12-C13-C14 -154°; N12 on C13 axial; hydrogen bond O21-H···O11 2.14 Å | 2.78
5: C1-O2-C3-O4 2°; O2-C3-C5-C6 176°; C7-C8-S9-O10 -174°; C8-S9-N12-C13 105°; S9-N12-C13-C14 -152°; N12 on C13 equatorial | 3.68